Calculated proton affinities (isolated molecules, 298.15 K, from a machine-learned potential, ±2 kJ/mol):

COC(=O)C(Cl)CCC(F)F:

| ion formed | atom | proton affinity (kJ/mol) |
| --- | --- | --- |
| COC(=[OH+])C(Cl)CCC(F)F | O | 817.6 |
| C[OH+]C(=O)C(Cl)CCC(F)F | O | 751.1 |

COCC(Cl)CCBr:

| ion formed | atom | proton affinity (kJ/mol) |
| --- | --- | --- |
| C[OH+]CC(Cl)CCBr | O | 821.0 |